Conformers of CC(=O)CCCN=[N+]=[N-], calculated (isolated molecules, atoms numbered as in the SMILES, hydrogens last, ±0.4 kJ/mol):

conformer  shape                                                                    energy above the lowest (kJ/mol)
1          C1-C2-C4-C5 -170°; C2-C4-C5-C6 69°; C4-C5-C6-N7 61°; C5-C6-N7-N8 -175°   0.0
2          C1-C2-C4-C5 -174°; C2-C4-C5-C6 69°; C4-C5-C6-N7 60°; C5-C6-N7-N8 -178°   0.0
3          C1-C2-C4-C5 173°; C2-C4-C5-C6 -70°; C4-C5-C6-N7 -60°; C5-C6-N7-N8 -66°   0.2
4          C1-C2-C4-C5 176°; C2-C4-C5-C6 179°; C4-C5-C6-N7 61°; C5-C6-N7-N8 177°    3.3
5          C1-C2-C4-C5 175°; C2-C4-C5-C6 -72°; C4-C5-C6-N7 -179°; C5-C6-N7-N8 -71°  4.2

18
CC(=O)CCCN=[N+]=[N-] conformer 1, 0.0 kJ/mol
C 1.522 -2.249 -0.143
C 0.261 -1.493 0.186
O -0.304 -1.625 1.250
C -0.259 -0.560 -0.887
C -1.387 0.344 -0.417
C -0.929 1.382 0.589
N 0.094 2.237 -0.058
N 0.614 3.054 0.702
N 1.155 3.841 1.315
H 1.716 -2.998 0.618
H 1.444 -2.718 -1.124
H 2.356 -1.549 -0.187
H -0.591 -1.190 -1.717
H 0.575 0.029 -1.274
H -1.823 0.853 -1.276
H -2.166 -0.257 0.050
H -1.771 2.000 0.903
H -0.506 0.898 1.470

18
CC(=O)CCCN=[N+]=[N-] conformer 2, 0.0 kJ/mol
C -2.174 -0.288 1.664
C -0.887 -0.725 1.013
O -0.755 -1.831 0.536
C 0.231 0.295 0.993
C 1.448 -0.142 0.195
C 1.189 -0.207 -1.297
N 0.790 1.142 -1.760
N 0.517 1.194 -2.960
N 0.245 1.351 -4.051
H -1.981 0.102 2.663
H -2.617 0.521 1.082
H -2.865 -1.123 1.715
H -0.166 1.237 0.606
H 0.503 0.493 2.033
H 2.268 0.553 0.380
H 1.765 -1.131 0.524
H 2.094 -0.518 -1.822
H 0.396 -0.924 -1.514

18
CC(=O)CCCN=[N+]=[N-] conformer 3, 0.2 kJ/mol
C 0.314 0.211 -2.780
C 0.231 -0.548 -1.482
O -0.244 -1.662 -1.422
C 0.777 0.156 -0.257
C 0.507 -0.586 1.041
C -0.962 -0.576 1.437
N -1.491 0.794 1.621
N -0.986 1.404 2.565
N -0.593 2.060 3.405
H 0.022 -0.431 -3.605
H -0.351 1.074 -2.735
H 1.324 0.591 -2.936
H 1.851 0.280 -0.415
H 0.362 1.166 -0.227
H 1.101 -0.142 1.843
H 0.822 -1.624 0.940
H -1.113 -1.152 2.352
H -1.570 -1.015 0.654

18
CC(=O)CCCN=[N+]=[N-] conformer 4, 3.3 kJ/mol
C 2.877 0.236 -1.046
C 1.455 -0.202 -1.287
O 1.084 -0.603 -2.368
C 0.516 -0.111 -0.105
C -0.912 -0.485 -0.449
C -1.835 -0.421 0.749
N -1.854 0.969 1.256
N -2.622 1.142 2.202
N -3.300 1.409 3.073
H 3.468 0.084 -1.943
H 2.894 1.289 -0.766
H 3.307 -0.324 -0.216
H 0.565 0.904 0.298
H 0.913 -0.759 0.684
H -1.285 0.177 -1.230
H -0.940 -1.495 -0.859
H -2.846 -0.720 0.467
H -1.487 -1.090 1.540